## Isomers (computed, isolated molecules, 298.15 K)

### C17H27NO5 (±1.4 kJ/mol)

isomer: relative enthalpy (kJ/mol)
- C#C[C@]1(N)COC[C@H]2[C@H](C(=O)OCOCC)C[C@@H](C)[C@]2(OC)C1: 9
- C#C[C@]1(N)COC[C@H]2[C@@H](C(=O)OCOCC)C[C@@H](C)[C@@]2(OC)C1: 7
- C#C[C@]1(N)COC[C@H]2[C@H](C(=O)OCOCC)C[C@@H](C)[C@@]2(OC)C1: 3
- C#C[C@]1(N)COC[C@H]2[C@H](C(=O)OCOCC)C[C@H](C)[C@@]2(OC)C1: 0

### C16H24ClNO (±1.2 kJ/mol)

- CC(C)(Cl)[C@H](CCCc1ccccn1)[C@H]1CCCO1: 3
- CC(C)(Cl)[C@H](CCCc1ccccn1)[C@@H]1CCCO1: 0

### C9H17BN2O4S (±3 kJ/mol)

- O/N=C/OB(O)N1CC[C@H]2CSCO[C@@H]2CC1: 209
- CO[C@H]1[C@H](C(N)=O)NC[C@@]2(B(O)O)CCS[C@@H]12: 0

### C14H22FN5O3S (±1.4 kJ/mol)

- C=C[C@]1(S(C)(=O)=O)CN[C@H]2CCC[C@@H](Oc3nnnn3C)C[C@@]21F: 5
- C=C[C@]1(S(C)(=O)=O)CN[C@@H]2CCC[C@H](Oc3nnnn3C)C[C@]21F: 5
- C=C[C@]1(S(C)(=O)=O)CN[C@H]2CCC[C@H](Oc3nnnn3C)C[C@@]21F: 4
- C=C[C@]1(S(C)(=O)=O)CN[C@H]2CCC[C@@H](Oc3nnnn3C)C[C@]21F: 0

### C9H10BNO2 (±2 kJ/mol)

- C#COB(O)c1cccc(CN)c1: 234
- N#C[C@H](CB(O)O)c1ccccc1: 0

### C8H13F3N2O3 (±1.1 kJ/mol)

- NN[C@H]1O[C@H](OC(F)(F)F)CCC[C@H]1C=O: 18
- NN[C@H]1O[C@@H](OC(F)(F)F)CCC[C@H]1C=O: 12
- NN[C@H]1O[C@@H](OC(F)(F)F)CCC[C@@H]1C=O: 10
- NN[C@H]1O[C@H](OC(F)(F)F)CCC[C@@H]1C=O: 0